**Calculated tautomeric equilibria (isolated molecules, 298.15 K, ±0.018 to 0.04 eV)**

tautomer A	tautomer B	ΔH (A to B) (eV)	ΔG (A to B) (eV)	B at equilibrium (%)
C=C(O)c1nc(Cl)co1	CC(=O)c1nc(Cl)co1	-0.317	-0.357	>99
NS(=O)(=O)C1CCCCC1=C(O)C#CC(O)C1CCCCC1	NS(=O)(=O)C1CCCCC1C(=O)C#CC(O)C1CCCCC1	-0.265	-0.258	>99
NCCCCCC=CO	NCCCCCCC=O	-0.385	-0.394	>99
O=[N+]([O-])OC=C(O)OCCc1ccccc1	O=C(CO[N+](=O)[O-])OCCc1ccccc1	-1.144	-1.089	>99
O=NC(CF)c1ccc(C(F)(F)F)cc1	ON=C(CF)c1ccc(C(F)(F)F)cc1	-0.709	-0.701	>99
N=C(O)c1cccc(NC(O)=CF)c1	NC(=O)c1cccc(NC(=O)CF)c1	-1.717	-1.729	>99
NC(=O)c1cccc(N=C(O)CF)c1	NC(=O)c1cccc(NC(=O)CF)c1	-0.676	-0.669	>99
N=C(O)c1cccc(N=C(O)CF)c1	NC(=O)c1cccc(NC(=O)CF)c1	-1.171	-1.172	>99
NC(=O)c1cccc(NC(O)=CF)c1	NC(=O)c1cccc(NC(=O)CF)c1	-1.215	-1.215	>99
C=C(O)OC(CS)c1ccccc1	CC(=O)OC(CS)c1ccccc1	-1.117	-1.148	>99
C=C(O)c1ccc2c(c1)=NC(=CO)N=2	CC(=O)c1ccc2nc(C=O)[nH]c2c1	-1.591	-1.611	>99
CC(=O)C1C=CC2=NC(C=O)=NC2=C1	CC(=O)c1ccc2nc(C=O)[nH]c2c1	-1.768	-1.733	>99
C=C(O)c1ccc2nc(C=O)[nH]c2c1	CC(=O)c1ccc2nc(C=O)[nH]c2c1	-0.524	-0.538	>99
C=C(O)c1ccc2c(c1)=NC(C=O)N=2	CC(=O)c1ccc2nc(C=O)[nH]c2c1	-2.058	-2.048	>99